Calculated forces (±0.009 eV/Å), one bond to hydrogen stretched or pressed. Atoms in the order of the SMILES, hydrogens last

molecule	bond	relaxed length (Å)	length (Å)	force on H, away from its neighbour (eV/Å)	energy above the relaxed shape (eV)
NC(=O)[C@H]1NC(=O)[C@H]1F	N1–H11	1.003	0.882	8.466	0.449
C#CC/C=C/C=C\C=C/c1ccncc1	C5–H20	1.083	1.299	-4.184	0.554
NC(=S)CC1CC1	C6–H13	1.080	1.404	-4.715	1.035